## Computed binding of pairs of molecules (gas phase, best geometry found, against the relaxed molecules far apart, ±0.004 eV)

pair: interaction energy (eV) | closest contact
C[C@@H](F)CO with c1ccncc1 (pyridine): -0.225 | O···H 2.40 Å